Dissociation curves (calculated, isolated molecules, molecules kept rigid in the shapes that they have in contact, zero with the same shapes far apart, machine-learned potential, ±0.1 kcal/mol)

NCP and C1CCOC1, H···O

distance (Å)  energy (kcal/mol)
1.67          -1.6
1.87          -4.3
2.07          -4.9
2.27          -4.6
2.47          -4.0
2.77          -3.0
3.07          -2.2
3.57          -1.3
4.07          -0.8
5.07          -0.3
6.07          -0.2
8.07          0.0

S/C=C/Cl and CC(N)=O, S···H

distance (Å)  energy (kcal/mol)
2.24          -5.7
2.44          -7.9
2.64          -8.4
2.84          -8.1
3.04          -7.4
3.34          -6.0
3.64          -4.8
4.14          -3.1
4.64          -2.1
5.64          -1.0
6.64          -0.5
8.64          -0.2

O=C(O)CNF and Nc1ccccc1, H···N

distance (Å)  energy (kcal/mol)
1.38          -4.4
1.58          -11.2
1.78          -12.6
1.98          -11.8
2.18          -10.3
2.48          -7.8
2.78          -5.7
3.28          -3.4
3.78          -2.1
4.78          -0.9
5.78          -0.4
7.78          -0.2

N=CCCl and C=C, Cl···C

distance (Å)  energy (kcal/mol)
3.50          -1.3
3.70          -2.5
3.90          -2.7
4.10          -2.6
4.30          -2.3
4.60          -1.8
4.90          -1.3
5.40          -0.8
5.90          -0.5
6.90          -0.2
7.90          -0.1
9.90          0.0

C#C[C@@H](C)C=O and c1ccccc1, C···C

distance (Å)  energy (kcal/mol)
2.91          -2.5
3.11          -4.5
3.31          -4.9
3.51          -4.7
3.71          -4.1
4.01          -3.2
4.31          -2.4
4.81          -1.5
5.31          -0.9
6.31          -0.4
7.31          -0.2
9.31          -0.1

O[C@@H]([SiH3])CBr and COC, H···O

distance (Å)  energy (kcal/mol)
1.41          -1.7
1.61          -7.0
1.81          -8.1
2.01          -7.6
2.21          -6.5
2.51          -4.8
2.81          -3.4
3.31          -2.0
3.81          -1.1
4.81          -0.5
5.81          -0.2
7.81          -0.1